Distorted molecules, calculated positions (pm) and forces (nN, ±0.014). Atoms in the order of the SMILES, hydrogens last

**CO[C@@H]1CC[C@H]1c1ccc(C(F)(F)F)cc1**

Energy above the relaxed shape: 361 zJ

atom x y z Fx Fy Fz
C1 -197.0 206.3 281.1 0.613 6.760 4.092
O2 -108.8 200.1 182.0 2.916 1.134 -6.506
C3 -18.2 95.8 175.7 -1.709 -3.119 3.082
C4 99.8 98.1 273.1 -2.849 7.545 4.235
C5 183.1 36.3 175.9 5.061 2.135 -5.999
C6 87.0 86.1 62.6 -3.299 -4.419 -0.230
C7 49.4 -4.0 -59.0 -2.203 4.370 3.678
C8 138.8 -86.5 -117.1 7.258 4.290 10.354
C9 113.9 -162.2 -214.4 -3.867 -6.856 -12.442
C10 -11.0 -153.6 -278.7 -4.387 3.610 2.939
C11 -47.0 -240.5 -392.0 -3.377 1.399 0.703
F12 -150.2 -190.3 -468.5 1.520 -0.117 0.734
F13 -95.0 -357.5 -348.3 0.681 -0.928 -0.311
F14 55.5 -256.6 -468.8 1.810 -1.498 -2.212
C15 -116.5 -64.6 -223.8 5.537 -3.606 0.173
C16 -80.2 6.3 -107.9 -0.941 -0.217 -2.708
H17 -141.1 227.3 376.4 -1.284 -0.453 -0.467
H18 -255.1 124.7 289.9 -3.209 -5.040 0.691
H19 -265.6 295.1 262.9 1.384 -1.608 0.298
H20 -75.0 -2.6 197.8 1.220 1.678 -1.371
H21 124.4 211.7 293.1 -0.300 -3.150 -1.071
H22 81.8 62.4 371.4 0.214 -1.459 1.261
H23 185.6 -67.9 179.1 0.273 -2.697 0.070
H24 284.5 80.4 155.9 -1.024 -1.319 1.147
H25 101.5 185.0 32.6 1.354 2.515 -0.877
H26 238.0 -95.5 -66.4 -1.187 0.444 -0.883
H27 185.8 -223.5 -268.2 0.241 -0.071 0.967
H28 -214.6 -69.4 -265.6 -0.576 0.531 -0.319
H29 -153.1 76.8 -71.8 0.125 0.151 0.972

**C=C(C)[C@@H]1O[C@H]1C(=O)OC**

Energy above the relaxed shape: 94 zJ

atom x y z Fx Fy Fz
C1 34.4 -26.2 -304.9 -0.027 -0.019 0.063
C2 56.4 -82.2 -185.9 0.078 0.045 -0.039
C3 178.6 -162.0 -151.9 -0.002 0.038 -0.020
C4 -41.9 -68.5 -75.5 -0.102 -0.110 -0.024
O5 -156.9 11.1 -97.7 0.030 0.021 0.265
C6 -60.5 60.4 -5.9 1.436 1.120 -2.438
C7 -94.4 66.2 132.8 -9.068 -9.433 6.112
O8 -177.4 -21.5 186.4 5.414 5.577 -3.779
O9 -40.5 156.2 205.4 2.336 3.127 0.558
C10 -71.1 159.0 345.4 -0.269 -0.310 0.135
H11 -56.4 29.2 -323.5 0.002 0.005 -0.015
H12 106.5 -35.7 -384.7 0.006 -0.009 -0.014
H13 246.5 -166.9 -236.7 -0.010 -0.002 0.010
H14 151.8 -263.7 -123.1 0.000 -0.015 0.013
H15 231.8 -117.5 -67.6 -0.002 -0.014 -0.002
H16 -61.5 -157.3 -16.1 -0.026 0.062 0.074
H17 -3.9 146.4 -39.1 0.158 -0.040 -0.518
H18 -41.4 65.4 392.0 -0.044 -0.001 -0.131
H19 -177.7 173.9 360.0 0.039 -0.069 -0.114
H20 -14.6 242.0 385.8 0.053 0.023 -0.135